Geometry (computed, isolated molecules, Å, at the energy minimum)

**NC(=O)[C@@H]1CN[C@@H]2CC[C@@H](S(=O)(=O)c3nsc4ccccc34)[C@@H]21, C15H17N3O3S2**

40
C15H17N3O3S2
C 2.9115 2.0379 0.4358
H -2.7567 0.0364 -2.3046
O 0.2359 1.0283 -2.9700
N -2.8519 -1.6470 1.5396
C 2.2493 1.5456 -0.7023
O 1.2939 -0.6492 1.3647
N 0.4732 2.5316 0.4666
H -3.7879 -2.0182 -1.3930
O -1.4513 2.3656 -1.7278
C -1.0373 -0.1134 -1.0074
H -1.0723 -2.7325 1.4125
H -3.7517 -1.9471 1.8883
C 2.9778 0.8596 -1.6902
H -0.6375 0.7348 2.0809
N -0.1118 -2.4218 1.3747
C -1.0331 -0.1816 1.6522
H 4.9092 0.1608 -2.2519
S -0.4107 1.3842 -1.7389
C 0.1634 -1.1004 1.4660
C -1.7706 0.1121 0.3229
H -2.2240 -2.5616 -0.7789
H -2.1295 1.1402 0.3514
H -2.7937 0.0361 2.8680
H 0.6512 -3.0596 1.2406
C 4.3321 0.6853 -1.5041
C -2.0881 -0.7435 -1.9344
S 1.7655 2.8183 1.4529
H 6.0465 1.0291 -0.2449
H -3.9098 -0.2946 0.2807
H 2.4755 0.4918 -2.5712
H -0.1722 -0.7721 -0.9060
C -2.8349 -1.6822 -0.9878
C -2.9785 -0.8687 0.2992
C 0.8565 1.8744 -0.5965
H -1.7972 -1.3511 3.3489
H 4.7871 2.2447 1.4975
H -1.6396 -1.2420 -2.7896
C 4.9827 1.1831 -0.3590
C -2.1588 -0.7768 2.4968
C 4.2879 1.8636 0.6186

Rotational constants (GHz): 0.390, 0.194, 0.170

**NC(=O)[C@@H]1CN[C@@H]2CC[C@H](S(=O)(=O)c3nsc4ccccc34)[C@H]21, C15H17N3O3S2**

40
C15H17N3O3S2
H 0.5355 1.7051 0.4001
N -0.7211 0.8501 -3.6300
N -0.9529 0.7724 2.4502
H 0.6584 2.4908 -2.2000
H 3.4327 -0.8852 -0.1631
C 3.1753 0.0741 0.2877
C -2.3556 -1.0752 2.1238
C 0.6352 0.8782 -3.6294
C 2.7399 2.0695 -2.8254
C 2.8965 1.0987 -0.7913
H 1.8031 0.4900 1.9703
H -4.4250 -3.7182 1.7864
S -0.7902 -0.1273 -0.0439
C -3.5545 -1.5043 4.2125
H -3.7657 -1.2612 5.2436
O 1.3071 0.3349 -4.4893
C -4.1844 -2.5593 3.5850
H -1.1448 0.2108 -4.2798
C -3.0051 -2.1562 1.5023
C 1.2751 1.6330 -2.4726
C 1.5025 0.7042 -1.2725
C -2.6336 -0.7596 3.4651
H 2.9517 1.9184 -3.8787
H 3.8218 0.3877 -2.4379
H 2.8120 2.0852 -0.3158
H -1.2209 1.0392 -2.7754
H 1.5724 -0.3306 -1.6270
H 1.5041 -1.0468 1.1726
S -1.6831 0.6014 3.9293
C 0.7698 0.6949 0.0641
O -1.6868 0.7042 -0.8041
N 3.6792 1.2893 -1.9928
H 2.8672 3.1234 -2.5802
O -0.6034 -1.4930 -0.4418
C -1.3850 -0.1441 1.6285
H -4.9006 -3.1516 4.1364
H 3.9729 0.3565 0.9702
H -2.7809 -2.4063 0.4764
C 1.7944 -0.0103 1.0057
C -3.9133 -2.8828 2.2411

Rotational constants (GHz): 0.518, 0.132, 0.116

**NC(=O)[C@@H]1CN[C@H]2CC[C@@H](S(=O)(=O)c3nsc4ccccc34)[C@@H]21, C15H17N3O3S2**

40
C15H17N3O3S2
H 0.2944 1.1666 -1.8733
N -2.0333 -2.3822 1.6606
C 2.0236 -0.2519 0.2409
H -4.7674 0.1614 -1.8850
C -2.9709 -1.9055 0.8044
S 3.6257 -1.7655 -0.7988
C -2.7549 0.0710 -1.5144
H -5.1355 -0.7310 0.1459
H -1.9255 0.5707 -3.4923
H 2.7811 2.1009 1.7525
C -0.6700 -0.2340 -0.4821
H -4.8304 0.9210 0.7156
S 0.4410 0.3672 0.7540
O -3.6496 -2.6304 0.0966
C -1.7986 0.8061 -2.4378
H 0.0217 -0.4398 -2.5305
H -1.9247 1.8805 -2.3048
H -0.5799 -1.3195 -0.4526
C 4.3137 -0.4432 0.0667
C 3.5778 1.4920 1.3526
H 6.9626 1.3092 1.1727
C 5.9339 1.0246 1.0037
O 0.5147 1.7992 0.7067
N 2.0556 -1.3386 -0.4801
C -0.4123 0.3386 -1.9078
H 5.1591 2.6975 2.1157
C -4.4179 0.0880 0.1485
H -2.0492 1.3139 0.0331
C 4.9028 1.8176 1.5441
O 0.1061 -0.2657 2.0039
H -1.3591 -1.7619 2.0805
H -2.7413 -0.9989 -1.7715
H 6.4531 -0.7105 -0.1503
C -2.0829 0.2387 -0.1695
C 5.6588 -0.1061 0.2628
H -1.8352 -3.3661 1.6261
C -3.0920 -0.3891 0.7905
C 3.2775 0.3409 0.6030
H -2.9749 -0.0134 1.8056
N -4.0976 0.5480 -1.2356

Rotational constants (GHz): 0.537, 0.128, 0.126

**NC(=O)[C@@H]1CN[C@@H]2NCCCC[C@H]21, C9H17N3O**

30
C9H17N3O
C -0.5376 -0.0852 0.1240
H 0.6400 -0.8156 -3.6365
C 0.9948 -0.0984 0.3073
O -3.0551 1.4423 1.8216
N -1.0413 2.4754 1.7434
H 2.1078 0.4097 1.9556
N 1.7654 0.5827 -0.7033
C -1.1114 0.0589 1.5598
C 1.7789 -0.0905 -1.9973
C 0.4338 -0.5040 -2.6099
H 0.0419 0.4835 3.3898
H -0.9129 -2.1840 -2.5800
H -1.8379 -0.7190 1.7818
H -0.7773 0.8170 -0.4430
H 2.3015 0.5692 -2.6899
H 1.4003 1.5230 -0.8029
C -0.2527 -1.6654 -1.8840
C 0.1385 -0.0508 2.4461
H -0.0399 2.3633 1.7030
H -2.1048 -1.0938 -0.9110
H 1.3445 -1.1427 0.3285
C -1.0683 -1.2944 -0.6343
H 0.5205 -2.3891 -1.6136
H -1.4638 3.3739 1.8846
C -1.8418 1.3788 1.7318
H -0.2312 0.3611 -2.6802
H -1.0933 -2.1557 0.0387
N 1.1705 0.5469 1.6016
H 0.3368 -1.1077 2.6636
H 2.3941 -0.9894 -1.8952

Rotational constants (GHz): 1.337, 0.575, 0.501

**NC(=O)[C@@H]1CNC[C@@H]2[C@@H](C1)[C@H]1CCCN[C@@H]12, C12H21N3O**

37
C12H21N3O
C -1.1053 -1.1417 -0.6092
C -0.3071 0.6576 2.0373
H 1.2231 0.1781 0.6810
N -0.4428 -2.7166 1.1248
H 0.2538 -2.9765 1.8136
H -2.0535 -1.2105 -0.0679
H 0.4409 3.3566 -1.2295
C -0.6744 0.3478 -0.4414
C 0.5932 2.4737 -0.5995
H -1.9658 -1.9111 -2.4774
C 0.1036 1.2305 -1.3864
C -0.5264 -3.7973 0.1210
H 0.1183 0.2553 2.9572
H -2.4972 -3.4272 -0.6509
C -0.1676 2.8117 0.7324
H 0.0539 3.8547 0.9648
H 3.6120 3.6023 0.3175
C 0.1693 -0.0718 0.8012
H 0.9734 0.7132 -1.7910
C 2.0957 2.4237 -0.3357
H 0.8813 -1.7854 -0.2097
H -1.5581 0.9055 -0.1335
H -1.4368 -4.2966 -1.7500
N 2.6117 3.5466 0.2483
H 0.4677 -4.0043 -0.3032
C -1.4779 -3.4679 -1.0412
H -0.8710 -4.7053 0.6149
H 1.0851 2.1417 2.1817
H -0.5169 1.5524 -2.2244
H -0.2307 -2.1775 -2.2862
H -1.3940 0.6077 2.1331
N 0.1002 2.0684 1.9604
H 2.0887 4.4010 0.2702
O 2.8020 1.4640 -0.5769
C -0.0278 -1.5521 0.3703
H -1.2387 2.7782 0.5346
C -1.1821 -2.1290 -1.7502

Rotational constants (GHz): 1.108, 0.315, 0.298

**NC(=O)[C@@H]1CNC[C@@H]2[C@H](C1)[C@H]1CCCN[C@@H]12, C12H21N3O**

37
C12H21N3O
C 0.6837 1.5739 0.6505
H -1.2063 -3.9112 0.8039
C -0.1637 -3.7579 0.4851
C -0.6132 -1.5765 -0.1810
H -2.4806 3.9263 0.7578
C 0.4857 0.0133 -1.9447
C -0.2677 0.3956 0.5302
H 1.6903 -3.2230 1.4273
H 0.2338 -4.7255 0.1800
H 0.6431 1.9575 1.6737
H -0.6762 -3.2124 -1.4113
H 1.7106 1.2311 0.4994
H 0.3406 -0.7224 -2.7382
H -1.6253 -1.6971 0.2425
O -1.7100 3.0363 -1.4198
H 0.9352 3.3263 -2.3470
H -0.4961 1.5843 -2.7804
N -1.5434 3.5676 0.7619
N 0.4574 1.3402 -2.5456
N -0.1000 -2.8392 -0.6661
H -1.2081 0.6115 1.0418
H 0.5174 -3.9685 2.5039
C 0.2162 -1.8369 2.1609
H -0.8021 -1.8521 2.5591
H -0.9559 3.7513 1.5517
H -1.5443 0.1104 -1.3082
C 0.2751 -1.0039 0.9027
C 0.6315 -3.2458 1.6944
C 1.0150 2.4169 -1.7511
C -1.0262 3.1156 -0.4147
H 1.2998 -1.0450 0.5186
H 1.4863 -0.1658 -1.5450
H 0.8806 -1.4906 2.9545
C -0.5871 -0.2026 -0.8877
H 2.0818 2.2173 -1.6148
C 0.4381 2.7114 -0.3551
H 0.9838 3.5895 0.0110

Rotational constants (GHz): 1.068, 0.333, 0.296